# Bonds broken and formed, computed (isolated molecules, 298.15 K, bond dissociation enthalpies in kJ/mol, ±2 kJ/mol)

O=Cc1ccc(-c2ccccc2)cn1 + hydrogen sulfide, S → thiophenol, Sc1ccccc1 + 2-formylpyridine, O=Cc1ccccn1
Broken: C-C in O=Cc1ccc(-c2ccccc2)cn1 498.3, S-H in hydrogen sulfide, S 380.5
Formed: C-S in thiophenol, Sc1ccccc1 366.4, C-H in 2-formylpyridine, O=Cc1ccccn1 475.3
ΔH = 878.8 - 841.7 = 37.1 kJ/mol

C=CC(OC(=O)CC=O)C(=O)OC + hydrogen, [H][H] → C=CC(C=O)OC(=O)CC=O + methanol, CO
Broken: C-O in C=CC(OC(=O)CC=O)C(=O)OC 422.9, H-H in hydrogen, [H][H] 435.4
Formed: C-H in C=CC(C=O)OC(=O)CC=O 378.9, O-H in methanol, CO 438.1
ΔH = 858.3 - 817.0 = 41.3 kJ/mol